Computed reaction thermochemistry (isolated molecules, 298.15 K, ±0.02 eV)

| reaction | reaction enthalpy (eV) |
| --- | --- |
| NC(=O)C1C2C=CC21 + chlorine, ClCl → NC(=O)C1(Cl)C2C=CC21 + hydrogen chloride, Cl | -1.223 |
| NC(=O)C1C2C=CC21 + bromine, BrBr → NC(=O)C1C2C(Br)C(Br)C12 | -1.906 |
| NC(=O)C1C2C=CC21 + hydrogen chloride, Cl → NC(=O)C1C2CC(Cl)C21 | -1.349 |
| NC(=O)C1C2C=CC21 + hydrogen, [H][H] → NC(=O)C1CC=CC1 | -3.017 |
| NC(=O)C1C2C=CC21 + hydrogen, [H][H] → NC(=O)CC1C=CC1 | -1.965 |
| NC(=O)C1C2C=CC21 + hydrogen, [H][H] → NC(=O)C1C2CCC21 | -1.854 |
| NC(=O)C1C2C=CC21 + water, O → ammonia, N + O=C(O)C1C2C=CC21 | 0.047 |
| NC(=O)C1C2C=CC21 + methane, C → CC1C2C=CC12 + formamide, NC=O | 0.346 |